A relaxed molecule, computed positions (nm). Atoms in the order of the SMILES, hydrogens last

C1: at (0.0008, 0.1016, -0.1969)
N2: at (0.0191, 0.1263, -0.0555)
C3: at (-0.0038, 0.2626, -0.0118)
C4: at (0.0305, 0.0284, 0.0379)
O5: at (0.0338, 0.0518, 0.1578)
C6: at (0.0425, -0.1149, -0.0123)
C7: at (0.0383, -0.2111, 0.1046)
C8: at (-0.0977, -0.2140, 0.1672)
O9: at (-0.1996, -0.1727, 0.1236)
F10: at (-0.0949, -0.2778, 0.2859)
H11: at (-0.1050, 0.1008, -0.2242)
H12: at (0.0500, 0.1809, -0.2529)
H13: at (0.0454, 0.0073, -0.2264)
H14: at (-0.1074, 0.2920, -0.0303)
H15: at (0.0619, 0.3301, -0.0665)
H16: at (0.0167, 0.2690, 0.0944)
H17: at (-0.0382, -0.1373, -0.0818)
H18: at (0.1366, -0.1262, -0.0664)
H19: at (0.1102, -0.1840, 0.1814)
H20: at (0.0607, -0.3130, 0.0724)

Bonds of each atom but hydrogen, with their lengths:
C1: N2 0.1447, H11 0.1093, H12 0.1088, H13 0.1084
N2: C1 0.1447, C3 0.1450, C4 0.1358
C3: N2 0.1450, H14 0.1093, H15 0.1089, H16 0.1083
C4: N2 0.1358, O5 0.1222, C6 0.1523
O5: C4 0.1222
C6: C4 0.1523, C7 0.1515, H17 0.1088, H18 0.1091
C7: C6 0.1515, C8 0.1497, H19 0.1086, H20 0.1092
C8: C7 0.1497, O9 0.1183, F10 0.1348
O9: C8 0.1183
F10: C8 0.1348

Double bonds: C4=O5, C8=O9

SMILES: CN(C)C(=O)CCC(=O)F